Conformers of CO[C@]1(C(=O)O)[C@H](C(C)=O)CCC[C@@H]1OC(F)(F)F (calculated, isolated molecules, atoms numbered as in the SMILES, hydrogens last, ±0.4 kJ/mol)

conformer	shape	energy above the lowest (kJ/mol)
1	C1-O2-C3-C4 -66°; O2-C3-C4-O5 170°; C3-C4-O6-H23 -174°; C3-C7-C8-C9 -96°; C13-C14-O15-C16 95°; O2 on C3 axial; C4 on C3 equatorial; C8 on C7 equatorial; O15 on C14 equatorial	0.0
2	C1-O2-C3-C4 -73°; O2-C3-C4-O5 -171°; C3-C4-O6-H23 178°; C3-C7-C8-C9 57°; C13-C14-O15-C16 98°; O2 on C3 axial; C4 on C3 equatorial; C8 on C7 equatorial; O15 on C14 equatorial	3.6
3	C1-O2-C3-C4 -55°; O2-C3-C4-O5 -167°; C3-C4-O6-H23 179°; C3-C7-C8-C9 -163°; C13-C14-O15-C16 101°; O2 on C3 axial; C4 on C3 equatorial; C8 on C7 equatorial; O15 on C14 equatorial	5.5
4	C1-O2-C3-C4 74°; O2-C3-C4-O5 178°; C3-C4-O6-H23 176°; C3-C7-C8-C9 61°; C13-C14-O15-C16 98°; O2 on C3 axial; C4 on C3 equatorial; C8 on C7 equatorial; O15 on C14 equatorial	6.7
5	C1-O2-C3-C4 49°; O2-C3-C4-O5 -104°; C3-C4-O6-H23 -176°; C3-C7-C8-C9 54°; C13-C14-O15-C16 107°; O2 on C3 equatorial; C4 on C3 axial; C8 on C7 axial; O15 on C14 axial	8.2